Distorted molecules: calculated positions (Å) and forces (eV/Å, ±0.009); atoms in the order of the SMILES, hydrogens last

# C=CC(=O)CC(=O)C(C)=O

Energy above the relaxed shape: 1.16 eV

atom x y z Fx Fy Fz
C1 -2.45 0.11 2.26 -0.02 0.01 0.02
C2 -1.74 1.03 1.61 0.02 0.06 -0.01
C3 -0.84 0.73 0.48 -0.02 -0.04 -0.01
O4 -0.21 1.62 -0.06 0.01 0.02 0.02
C5 -0.72 -0.70 -0.02 -0.01 -0.04 0.04
C6 0.30 -0.73 -1.13 -0.38 0.13 -0.68
O7 0.03 -1.02 -2.27 -0.20 -0.10 -0.09
C8 1.74 -0.42 -0.72 -4.83 3.52 -16.17
C9 2.64 0.13 -1.78 0.03 0.19 -0.74
O10 2.04 -0.64 0.28 5.35 -3.74 17.66
H11 -3.10 0.38 3.08 0.00 0.00 0.00
H12 -2.42 -0.94 1.98 0.00 -0.02 -0.01
H13 -1.77 2.07 1.89 -0.01 -0.03 0.00
H14 -0.38 -1.34 0.80 -0.03 0.00 0.01
H15 -1.67 -1.06 -0.39 0.00 0.00 0.01
H16 2.63 -0.53 -2.65 0.05 0.04 -0.04
H17 3.64 0.25 -1.39 0.00 -0.02 0.02
H18 2.24 1.09 -2.11 0.03 0.02 -0.04

# CC(C)[C@@H](Cl)CCC(=O)O

Energy above the relaxed shape: 0.35 eV

atom x y z Fx Fy Fz
C1 -1.88 2.09 0.47 -0.52 -0.65 0.82
C2 -0.95 1.02 1.03 0.34 -1.03 -0.85
C3 -1.76 -0.20 1.47 0.39 -1.04 -0.99
C4 0.09 0.58 -0.04 0.34 0.55 1.40
Cl5 1.13 2.03 -0.44 -0.19 -0.23 -0.06
C6 0.99 -0.54 0.44 1.61 0.72 -0.38
C7 2.07 -0.96 -0.57 -2.42 1.01 -1.80
C8 1.40 -1.64 -1.79 4.39 1.10 0.14
O9 0.28 -1.92 -1.91 -2.91 -0.78 -0.32
O10 2.36 -1.89 -2.77 -0.60 0.48 1.44
H11 -1.32 2.93 0.16 0.55 1.12 -0.22
H12 -2.41 1.73 -0.40 -0.14 -0.28 -0.11
H13 -2.61 2.37 1.23 0.14 0.06 -0.24
H14 -0.40 1.37 1.90 0.11 0.37 0.04
H15 -1.20 -0.96 2.02 0.27 0.30 -0.03
H16 -2.15 -0.74 0.57 -0.05 0.52 0.59
H17 -2.55 0.09 2.11 -0.88 0.31 0.32
H18 -0.38 0.29 -0.95 -0.45 0.02 -0.60
H19 0.40 -1.38 0.68 -0.56 -0.77 0.21
H20 1.55 -0.23 1.32 -0.34 0.13 0.19
H21 2.72 -1.66 -0.17 1.37 -1.35 0.94
H22 2.66 -0.12 -0.96 -0.14 -0.18 0.20
H23 1.87 -2.31 -3.48 -0.31 -0.39 -0.70

# C=C[C@@H](CC)OC/C=C/O

Energy above the relaxed shape: 1.02 eV

atom x y z Fx Fy Fz
C1 1.80 0.28 2.42 0.24 -0.56 2.66
C2 1.39 -0.41 1.41 -0.19 -1.39 -1.32
C3 1.15 0.12 0.04 -1.78 1.43 0.59
C4 2.02 -0.47 -0.98 2.31 -1.54 0.07
C5 1.82 0.15 -2.32 0.81 0.80 -2.13
O6 -0.23 -0.26 -0.35 1.08 2.09 0.69
C7 -1.16 0.56 0.42 -0.95 -1.12 -2.88
C8 -2.52 0.22 -0.15 0.65 0.22 -0.86
C9 -3.44 -0.42 0.53 -2.43 0.56 -2.50
O10 -4.77 -0.72 0.14 1.95 0.11 0.67
H11 1.93 1.30 2.39 0.35 2.16 -0.24
H12 1.93 -0.16 3.41 0.04 0.00 -0.52
H13 1.25 -1.46 1.53 -0.19 -0.51 -0.11
H14 1.27 1.28 0.09 -0.32 -1.79 -0.39
H15 1.83 -1.59 -1.06 0.18 1.30 0.26
H16 3.13 -0.37 -0.61 -1.97 -0.14 -0.83
H17 1.99 1.26 -2.35 0.44 -0.80 0.24
H18 2.47 -0.35 -3.10 -0.31 0.68 0.77
H19 0.83 0.10 -2.76 -0.48 -0.55 0.49
H20 -1.05 0.22 1.39 -0.16 -0.16 2.28
H21 -0.99 1.64 0.34 0.44 -0.27 -0.10
H22 -2.67 0.40 -1.23 0.10 0.27 0.41
H23 -3.32 -0.68 1.49 0.45 -0.97 3.49
H24 -4.82 -0.47 -0.78 -0.27 0.16 -0.74

# CCC/C(O)=C/O

Energy above the relaxed shape: 2.34 eV

atom x y z Fx Fy Fz
C1 -0.44 1.83 1.88 1.06 -2.45 1.93
C2 0.00 0.38 1.23 7.14 9.89 -1.80
C3 -0.21 0.54 -0.25 4.82 1.75 -0.73
C4 0.43 -0.55 -1.03 1.94 2.13 3.00
O5 1.75 -0.68 -0.74 1.24 -1.85 -1.72
C6 -0.18 -1.42 -1.71 -4.43 -2.81 -2.52
O7 0.32 -2.47 -2.41 2.34 0.62 -0.45
H8 0.01 2.81 1.59 0.63 -1.09 0.07
H9 -1.44 1.96 1.69 -2.67 0.26 -0.80
H10 -0.47 1.66 3.00 0.59 0.71 -1.15
H11 1.17 0.35 1.58 -2.72 -0.29 -1.35
H12 -0.42 -0.32 1.67 -4.15 -6.13 3.56
H13 -1.20 0.66 -0.43 -2.89 0.25 -0.90
H14 0.38 1.56 -0.66 -1.65 -2.32 1.25
H15 1.99 -1.49 -1.29 0.06 1.70 1.32
H16 -1.25 -1.32 -1.81 -0.45 0.23 -0.07
H17 -0.17 -3.26 -2.35 -0.86 -0.61 0.37

# C=C(C)C/C(O)=C/c1ccc([N+](=O)[O-])cc1

Energy above the relaxed shape: 7.88 eV

atom x y z Fx Fy Fz
C1 4.64 0.39 0.18 -2.15 0.09 3.52
C2 3.51 0.66 -0.48 0.60 2.60 2.91
C3 3.39 0.50 -1.89 -4.54 -0.74 -2.63
C4 2.38 1.40 0.30 -0.56 0.80 -10.33
C5 1.22 0.62 0.39 -5.45 -1.91 -0.89
O6 1.39 -0.61 0.98 -1.04 0.53 -0.34
C7 -0.09 0.96 -0.03 3.98 -2.14 3.50
C8 -1.25 0.13 0.39 0.33 18.74 -11.76
C9 -2.44 0.78 -0.38 -2.16 -4.07 2.82
C10 -3.70 0.12 -0.30 1.23 1.69 -0.76
C11 -3.84 -1.18 0.24 3.69 0.58 0.27
N12 -5.11 -1.76 0.22 13.03 -13.28 9.65
O13 -5.91 -1.14 -0.04 -17.43 12.26 -7.18
O14 -5.26 -2.82 0.97 0.94 0.56 -1.86
C15 -2.78 -1.70 0.90 2.72 -0.81 0.14
C16 -1.49 -0.91 0.84 -1.33 -19.16 10.11
H17 5.28 -0.24 -0.31 2.22 -1.11 -0.98
H18 4.70 0.44 1.36 -0.01 0.15 -2.66
H19 3.07 1.43 -2.48 1.15 -1.16 0.84
H20 2.42 -0.13 -2.04 0.94 0.96 0.25
H21 4.05 -0.19 -2.34 1.42 0.15 -0.51
H22 2.59 1.58 1.16 3.54 1.69 10.22
H23 2.11 2.46 -0.04 0.44 -1.42 -0.51
H24 2.31 -0.85 1.07 0.93 0.09 -0.11
H25 -0.19 2.01 -0.20 -0.49 0.39 -0.62
H26 -2.50 1.72 -0.81 0.64 1.72 -0.63
H27 -4.62 0.63 -0.61 0.63 -0.20 -0.28
H28 -2.69 -2.74 1.37 -0.59 1.92 -0.80
H29 -0.55 -1.46 1.40 -2.69 1.07 -1.41

# CC(C)(C)C=C=Cc1ccc(N)cc1

Energy above the relaxed shape: 0.47 eV

atom x y z Fx Fy Fz
C1 2.00 0.68 -2.68 0.53 1.22 -1.66
C2 0.59 0.11 -2.76 -0.20 0.87 -1.18
C3 0.34 -0.36 -4.21 -2.66 -0.24 0.32
C4 -0.41 1.21 -2.44 -0.37 -0.33 0.90
C5 0.50 -1.05 -1.82 -0.51 -0.43 0.23
C6 -0.35 -1.13 -0.82 2.00 -0.01 -2.35
C7 -1.15 -1.19 0.16 -2.56 -0.22 2.13
C8 -0.90 -0.66 1.51 0.36 -0.42 -0.03
C9 0.37 -0.16 1.88 0.25 0.24 -1.22
C10 0.61 0.32 3.14 0.48 0.33 0.30
C11 -0.39 0.26 4.11 0.59 0.13 0.56
N12 -0.10 0.79 5.40 -0.86 -0.08 -1.45
C13 -1.64 -0.30 3.80 1.06 0.68 0.10
C14 -1.88 -0.73 2.49 0.21 0.20 1.00
H15 2.74 -0.08 -2.94 -0.01 0.07 0.01
H16 2.22 1.04 -1.69 0.07 0.20 0.47
H17 2.12 1.56 -3.43 -0.22 -1.42 1.22
H18 1.05 -1.11 -4.47 0.53 -0.89 -0.37
H19 -0.75 -0.78 -4.30 2.03 0.52 0.21
H20 0.40 0.43 -4.96 0.20 0.20 0.29
H21 -1.45 0.81 -2.50 0.49 0.28 0.23
H22 -0.34 2.04 -3.11 0.16 0.17 -0.40
H23 -0.20 1.59 -1.43 -0.40 -0.16 -0.27
H24 1.15 -1.88 -2.06 0.06 -0.01 0.21
H25 -2.16 -1.63 0.03 0.67 0.29 -0.03
H26 1.15 -0.10 1.09 -0.62 -0.14 0.70
H27 1.59 0.76 3.37 -0.58 -0.31 -0.06
H28 -0.73 0.42 6.07 -0.13 -0.13 0.90
H29 0.86 0.82 5.68 0.12 -0.22 0.01
H30 -2.38 -0.32 4.59 -0.23 -0.19 -0.24
H31 -2.84 -1.15 2.32 -0.46 -0.23 -0.51

# O=C(/C=C/[SiH3])OCB(O)O

Energy above the relaxed shape: 3.83 eV

atom x y z Fx Fy Fz
O1 -2.05 -1.29 -0.85 3.87 3.82 3.51
C2 -1.00 -0.40 -0.10 -12.03 -9.48 -7.37
C3 -1.56 0.17 0.95 -0.03 2.89 4.04
C4 -0.72 1.00 1.57 0.12 1.23 1.53
Si5 -1.21 1.95 3.10 0.10 0.12 0.06
O6 0.04 -0.47 -0.68 8.31 1.85 -1.33
C7 0.38 -1.19 -1.88 -0.37 -0.39 -0.38
B8 1.93 -1.00 -2.13 0.22 0.10 0.07
O9 2.72 -0.33 -1.25 -0.01 0.00 0.00
O10 2.47 -1.54 -3.25 -0.17 0.02 0.09
H11 -2.57 0.00 1.30 0.19 -0.34 -0.58
H12 0.27 1.12 1.15 0.05 0.02 0.03
H13 -1.07 3.40 2.85 -0.01 0.02 0.01
H14 -2.60 1.62 3.43 0.00 -0.02 -0.03
H15 -0.32 1.59 4.22 0.00 0.00 0.01
H16 -0.22 -0.81 -2.71 -0.12 0.02 0.20
H17 0.12 -2.24 -1.76 -0.16 0.14 0.13
H18 2.21 0.00 -0.50 0.05 0.01 0.00
H19 3.41 -1.39 -3.31 0.02 0.00 0.00

# CO[C@@](O)(CC=O)c1ccc(C)cc1

Energy above the relaxed shape: 0.28 eV

atom x y z Fx Fy Fz
C1 -0.25 0.15 2.86 0.01 0.02 -0.01
O2 0.21 -0.98 2.13 -0.02 0.02 0.01
C3 0.97 -0.65 0.98 0.20 -0.16 0.23
O4 2.07 0.16 1.30 -0.01 0.03 0.01
C5 1.42 -2.01 0.44 0.31 -1.18 0.12
C6 2.35 -2.84 1.35 0.84 6.55 1.59
O7 3.09 -2.23 2.17 -1.34 -2.05 -1.59
C8 0.14 0.08 -0.05 0.05 -0.04 0.00
C9 -1.17 -0.34 -0.29 -0.04 -0.03 0.02
C10 -1.95 0.29 -1.26 -0.03 -0.01 -0.01
C11 -1.44 1.34 -2.02 -0.01 0.00 -0.01
C12 -2.29 2.04 -3.04 -0.01 -0.02 0.01
C13 -0.12 1.74 -1.78 -0.02 0.01 0.00
C14 0.66 1.13 -0.81 0.02 0.00 0.00
H15 -0.88 0.79 2.25 0.01 -0.01 0.02
H16 0.59 0.73 3.24 -0.02 -0.01 -0.01
H17 -0.82 -0.25 3.69 0.00 0.00 0.00
H18 2.66 -0.39 1.83 -0.04 -0.04 -0.04
H19 1.95 -1.86 -0.51 -0.02 0.00 0.00
H20 0.55 -2.63 0.24 -0.12 0.12 -0.13
H21 2.36 -3.85 1.24 0.17 -3.24 -0.19
H22 -1.59 -1.14 0.30 0.01 0.02 -0.02
H23 -2.96 -0.04 -1.42 0.02 0.00 0.00
H24 -1.68 2.43 -3.85 0.01 0.00 -0.01
H25 -2.82 2.87 -2.59 0.00 0.00 0.00
H26 -3.02 1.36 -3.46 0.01 0.01 0.00
H27 0.29 2.56 -2.36 0.01 0.01 0.00
H28 1.67 1.45 -0.63 0.00 -0.01 0.00